Computed proton affinities of CC(=O)NCOC(=O)O (gas phase, 298.15 K, ±2 kJ/mol):

| ion formed | atom | proton affinity (kJ/mol) |
| --- | --- | --- |
| CC(=[OH+])NCOC(=O)O | O | 902 |